# Calculated geometry (gas phase, Å, at the energy minimum)

## c1ccc(OC[C@@H]2CCNSCC2)cc1, C12H17NOS

32
c1ccc(OC[C@@H]2CCNSCC2)cc1 C12H17NOS
C 0.284 2.029 1.205
C 1.678 2.008 0.582
C -0.753 1.865 -1.188
H 1.950 -2.092 -0.467
H 0.289 1.395 2.096
H 0.119 -5.848 0.530
C -0.055 -1.992 0.264
C -0.307 3.275 -1.588
H 2.433 2.003 1.372
H -1.730 1.668 -1.639
H -2.064 -2.199 1.022
S 2.079 3.508 -0.352
H -1.938 -4.642 1.186
N 1.134 3.443 -1.744
C -0.883 1.571 0.311
C -1.156 -2.703 0.731
H -0.755 3.525 -2.551
C 1.109 -2.668 -0.108
H -0.064 1.147 -1.639
H -0.649 4.020 -0.868
H -1.778 2.089 0.670
H -2.022 -0.220 -0.106
H 0.097 3.047 1.551
H -1.410 -0.109 1.558
C 0.071 -4.771 0.456
C -1.081 -4.094 0.822
C 1.167 -4.048 -0.012
H 2.073 -4.562 -0.302
H 1.843 1.124 -0.032
C -1.173 0.093 0.510
O -0.015 -0.637 0.135
H 1.507 2.774 -2.405

Rotational constants (GHz): 1.298, 0.239, 0.225

## COC/C=[N+](/C)[O-], C4H9NO2

16
COC/C=[N+](/C)[O-] C4H9NO2
H 0.322 1.560 -0.198
C 1.903 -1.745 -1.600
H 0.561 -1.292 0.588
H -2.709 2.084 1.175
O 1.409 -0.507 -1.142
H 2.214 -2.378 -0.764
C 0.302 -0.687 -0.291
C -1.657 2.025 1.436
H -1.097 2.835 0.978
N -1.160 0.733 0.962
H 2.761 -1.537 -2.231
H -0.517 -1.214 -0.798
H -1.551 2.042 2.516
H 1.146 -2.279 -2.181
C -0.154 0.655 0.142
O -1.774 -0.295 1.408

Rotational constants (GHz): 8.658, 1.164, 1.046

## C#CCS(=O)(=O)NCC=C, C6H9NO2S

19
C#CCS(=O)(=O)NCC=C C6H9NO2S
H -0.831 0.770 -0.643
C 0.181 2.420 0.248
C -1.661 -2.392 1.162
C 0.195 1.110 -0.472
N 0.969 0.139 0.306
O 2.120 -0.864 -1.633
C 0.007 -2.128 -0.887
H 0.368 -3.081 -1.271
C -0.939 3.023 0.642
H 0.617 -0.044 1.236
H -0.915 3.974 1.153
H -0.450 -1.573 -1.705
S 1.487 -1.225 -0.408
H 0.696 1.207 -1.434
O 2.151 -1.985 0.595
H 1.148 2.865 0.447
C -0.911 -2.298 0.225
H -1.908 2.581 0.456
H -2.324 -2.501 1.985

Rotational constants (GHz): 1.519, 0.845, 0.633

## O=C(O)CN(CC(=O)O)C(=O)O, C5H7NO6

19
O=C(O)CN(CC(=O)O)C(=O)O C5H7NO6
O -3.190 -0.601 -0.338
O 1.833 -0.253 2.122
H 0.142 0.226 3.537
O -1.475 -2.015 -0.018
O 2.351 0.421 -2.431
C 1.162 -0.305 -0.544
C 1.493 0.832 -1.482
H 0.739 -1.127 -1.126
N 0.263 0.096 0.503
H -1.146 0.974 -0.740
C 0.703 0.017 1.786
H 2.515 1.181 -3.003
H -3.643 -1.441 -0.486
C -1.908 -0.896 -0.059
O -0.280 0.290 2.674
O 1.050 1.947 -1.423
H -1.584 0.948 0.951
C -1.108 0.369 0.166
H 2.083 -0.664 -0.091

Rotational constants (GHz): 1.068, 0.721, 0.523

## CCOc1ccc(Oc2cc(C)cc(S)c2)cc1N(C)C=O, C17H19NO3S

41
CCOc1ccc(Oc2cc(C)cc(S)c2)cc1N(C)C=O C17H19NO3S
C -4.827 0.717 2.997
H 6.653 -1.151 -3.015
S 6.236 0.105 -2.834
H 5.180 -2.415 -1.756
H -5.127 0.906 4.026
H 4.178 1.770 -1.805
O -3.063 -1.503 -2.552
H 3.948 -3.897 -0.283
H -5.004 -0.331 2.768
H 1.318 2.072 2.035
H -3.182 2.112 3.025
N -2.466 0.151 -1.109
C 2.546 -0.818 -0.341
H -5.443 1.326 2.338
C 3.389 -1.866 -0.714
O 2.094 1.571 -0.394
H -2.738 0.457 3.478
C 0.536 1.681 1.402
H -1.285 -1.468 -1.563
H -3.618 1.874 -0.969
H -0.976 1.782 2.911
O -3.038 0.773 1.462
C -1.462 0.677 -0.268
C -0.173 0.860 -0.747
C 4.814 -0.296 -1.872
H 2.593 -3.297 0.677
H -3.977 0.824 -2.362
C -3.369 1.056 2.816
C -1.761 1.006 1.068
H 0.055 0.638 -1.780
C -3.731 0.848 -1.304
H 2.356 -3.723 -1.014
C 3.056 -3.275 -0.308
C 2.848 0.477 -0.743
C -2.260 -1.012 -1.787
C 3.975 0.750 -1.509
C -0.763 1.521 1.887
C 0.824 1.342 0.096
C 4.522 -1.602 -1.475
H 1.673 -1.015 0.264
H -4.532 0.372 -0.743

Rotational constants (GHz): 0.486, 0.113, 0.105

## O=Cc1csc(F)n1, C4H2FNOS

10
O=Cc1csc(F)n1 C4H2FNOS
H 0.369 -2.431 0.425
O 0.236 -2.170 -1.576
C -0.124 1.305 1.296
S -0.321 2.156 -0.194
C 0.232 -1.762 -0.438
C 0.044 -0.341 -0.095
N 0.055 0.040 1.234
F -0.163 1.976 2.426
H -0.182 0.568 -2.075
C -0.145 0.658 -1.003

Rotational constants (GHz): 4.217, 1.187, 0.926